## Computed conformers (gas phase, atoms numbered as in the SMILES, hydrogens last, ±0.1 kcal/mol)

### O=C(Cc1cnccn1)c1ccno1

conformer  shape                                                   relative energy (kcal/mol)
1          O1-C2-C3-C4 -7°; C2-C3-C4-C5 72°; O1-C2-C10-C11 1°      0.00
2          O1-C2-C3-C4 120°; C2-C3-C4-C5 153°; O1-C2-C10-C11 -7°   0.05
3          O1-C2-C3-C4 89°; C2-C3-C4-C5 -67°; O1-C2-C10-C11 -4°    0.83
4          O1-C2-C3-C4 -100°; C2-C3-C4-C5 79°; O1-C2-C10-C11 176°  0.84

### CC(C)C[C@@H](CO)C(=O)NCBr

conformer  shape                                                                                                                        relative energy (kcal/mol)
1          C1-C2-C4-C5 -179°; C2-C4-C5-C6 56°; C4-C5-C6-O7 52°; C5-C6-O7-H25 59°; C4-C5-C8-O9 -92°; hydrogen bond O7-H···O9 2.07 Å      0.00
2          C1-C2-C4-C5 178°; C2-C4-C5-C6 -179°; C4-C5-C6-O7 55°; C5-C6-O7-H25 171°; C4-C5-C8-O9 107°; hydrogen bond N10-H···O7 2.01 Å   0.39
3          C1-C2-C4-C5 -60°; C2-C4-C5-C6 -51°; C4-C5-C6-O7 -169°; C5-C6-O7-H25 -69°; C4-C5-C8-O9 -126°; hydrogen bond O7-H···O9 2.14 Å  1.33
4          C1-C2-C4-C5 54°; C2-C4-C5-C6 63°; C4-C5-C6-O7 -163°; C5-C6-O7-H25 -168°; C4-C5-C8-O9 -6°; hydrogen bond N10-H···O7 2.03 Å    1.36
5          C1-C2-C4-C5 66°; C2-C4-C5-C6 163°; C4-C5-C6-O7 55°; C5-C6-O7-H25 44°; C4-C5-C8-O9 -55°; hydrogen bond O7-H···O9 2.06 Å       1.38

### c1ccc(COc2cc[nH]c2)cc1

conformer  shape                                                  relative energy (kcal/mol)
1          C3-C4-C5-O6 30°; C4-C5-O6-C7 73°; C5-O6-C7-C8 173°     0.00
2          C3-C4-C5-O6 53°; C4-C5-O6-C7 -178°; C5-O6-C7-C8 -179°  0.51
3          C3-C4-C5-O6 -89°; C4-C5-O6-C7 180°; C5-O6-C7-C8 -179°  0.59
4          C3-C4-C5-O6 162°; C4-C5-O6-C7 -75°; C5-O6-C7-C8 7°     0.85
5          C3-C4-C5-O6 -129°; C4-C5-O6-C7 -178°; C5-O6-C7-C8 0°   1.43

### CN(C)CCCC#N

conformer  shape                                                  relative energy (kcal/mol)
1          C1-N2-C4-C5 -72°; N2-C4-C5-C6 -56°; C4-C5-C6-C7 -60°   0.00
2          C1-N2-C4-C5 68°; N2-C4-C5-C6 55°; C4-C5-C6-C7 179°     0.42
3          C1-N2-C4-C5 168°; N2-C4-C5-C6 -177°; C4-C5-C6-C7 62°   1.49
4          C1-N2-C4-C5 71°; N2-C4-C5-C6 54°; C4-C5-C6-C7 -83°     1.55
5          C1-N2-C4-C5 -170°; N2-C4-C5-C6 173°; C4-C5-C6-C7 179°  1.78